# Calculated geometry (isolated molecules, Å, at the energy minimum)

## Clc1nn[nH]c1C[C@@H]1CC[C@H]2SCC[C@H]12, C10H14ClN3S

Rotational constants (GHz): 0.787, 0.314, 0.274

29
Clc1nn[nH]c1C[C@@H]1CC[C@H]2SCC[C@H]12
C 0.8310 2.5534 0.8534
C -1.5216 -2.1068 -1.7504
H 1.0916 0.1555 1.6786
N -2.3515 -2.0018 0.1944
N -1.9367 -3.3481 -1.4001
H -1.2301 0.1484 1.5341
C 2.8520 -0.7871 0.0105
H 0.9913 3.5429 0.4307
H 1.2594 2.5351 1.8563
C -1.5247 0.2472 -0.5863
H 3.3838 -1.2308 -0.8268
C 0.7452 0.2039 0.6394
H -0.9956 0.5913 -1.4764
C -0.7357 0.6101 0.6763
H -2.6992 -1.7477 1.1023
S 3.1795 1.0297 0.0446
C -0.6660 2.1589 0.8753
C -1.7732 -1.2116 -0.7398
C 1.4177 1.4223 0.0319
H 1.0284 -0.9793 -1.1413
H -2.4808 0.7765 -0.5705
H -1.1541 2.4718 1.7967
H -1.1898 2.6523 0.0548
N -2.4477 -3.2802 -0.2044
H 1.0448 -1.9506 0.3324
Cl -0.7795 -1.7869 -3.2496
H 1.0918 1.5330 -1.0071
H 3.2387 -1.2128 0.9342
C 1.3312 -0.9885 -0.0933

## ClCNC#Cc1nnsn1, C4H3ClN4S

Rotational constants (GHz): 3.009, 0.338, 0.321

13
ClCNC#Cc1nnsn1
C 0.1818 0.7344 -0.0172
C 1.0122 1.5246 -2.1006
C -0.5475 -1.3148 1.4484
H 1.6630 0.6594 -2.1319
N -1.5841 -2.2182 3.1696
Cl -0.3605 1.1681 -3.2183
N -1.3136 -1.1049 2.5771
N 0.6089 1.7721 -0.7569
C -0.1435 -0.2160 0.6512
S -0.8948 -3.4675 2.3275
N -0.2253 -2.5669 1.1661
H 1.5067 2.4012 -2.5003
H 0.0967 2.6286 -0.6147

## CS(=O)(=O)c1cnc(C(=O)O)nc1, C6H6N2O4S

Rotational constants (GHz): 2.151, 0.354, 0.327

19
CS(=O)(=O)c1cnc(C(=O)O)nc1
H -1.7474 1.3611 -0.5288
N -0.0611 1.9030 0.5350
C 0.5645 -0.7611 0.7072
C -0.5638 -0.3606 0.0085
S -1.6321 -1.5500 -0.7452
H 2.8779 0.8862 2.3442
O -1.3097 -2.8208 -0.1735
O -2.9584 -1.0196 -0.6887
H -1.2633 -0.5630 -2.8524
C -1.1141 -1.5536 -2.4317
O 1.7836 3.6015 1.7565
O 2.9731 1.8463 2.4494
H -1.7524 -2.2785 -2.9326
C 1.9470 2.4205 1.8135
N 1.3574 0.1373 1.2915
H 0.8185 -1.8077 0.8075
C 1.0077 1.4194 1.1614
C -0.8540 0.9999 -0.0354
H -0.0735 -1.8603 -2.4865

## C#C[C@@H]1CC[C@H](N(C)c2nnno2)[C@@H](CCO)N1C(=O)OC, C13H19N5O4

Rotational constants (GHz): 0.416, 0.220, 0.189

41
C#C[C@@H]1CC[C@H](N(C)c2nnno2)[C@@H](CCO)N1C(=O)OC
C 0.1162 -0.3654 -0.3805
H -2.6002 2.7066 -0.5944
H 3.9954 -2.2001 1.4568
H -2.9753 1.1633 0.1855
H 3.2543 -1.3552 2.8258
C 3.5269 -1.2738 1.7773
C -1.9348 -1.4400 1.0154
O 1.5228 -2.9434 1.7341
H 4.1909 -0.4316 1.6180
N 0.3036 4.9195 -0.0098
C -1.7629 -3.6825 -1.6885
N -0.9801 1.7689 0.2994
C -0.3397 0.5427 0.7756
N 1.2528 4.4166 0.6128
H -0.6109 -3.1480 1.2552
C -0.8623 -2.4219 0.4850
H 1.6078 1.3291 -3.0148
C 0.7603 1.1010 -2.3647
C 1.2415 0.1730 -1.2633
H -0.6629 -0.6443 2.5458
H -2.5502 -1.0941 0.1854
H -2.1185 -4.1809 -2.5558
H -2.5947 -1.9727 1.6982
O -0.2675 0.4398 -3.0970
H -0.7293 -0.5395 -1.0482
C -1.2634 -0.2629 1.7181
H -0.4921 0.9799 -3.8561
H -2.1234 1.1884 -1.3763
C 1.4276 -1.9582 1.0359
H -2.0058 0.4039 2.1561
N 0.3749 -1.6867 0.2032
H 1.9937 0.6919 -0.6724
O 2.3703 -0.9982 0.9795
H 1.7257 -0.6849 -1.7307
O 0.8857 3.0133 0.8409
C -0.3087 2.9225 0.2788
H 0.5421 0.8535 1.3303
C -2.2453 1.6970 -0.4190
N -0.7145 4.0566 -0.2697
H 0.3873 2.0476 -1.9665
C -1.3374 -3.1308 -0.7053